Calculated isomers of C12H11NO (gas phase, 298.15 K, machine-learned potential, ±0.2 kcal/mol)

isomer: relative enthalpy (kcal/mol)
C#CC/C=C/c1cccc(C(N)=O)c1: 0.0
C#CC/C=C\c1cccc(C(N)=O)c1: 0.7